## Bond strengths, calculated (gas phase, 298.15 K, some bonds left out, ±0.5 kcal/mol)

### O=CC=CC(O)S

bond  radicals formed                       bond dissociation enthalpy (kcal/mol)
C-S   O=CC=C[CH]O + sulfanyl radical, [SH]  44.9
C-O   O=CC=C[CH]S + hydroxyl radical, [OH]  75.3
C-H   O=CC=C[C](O)S + hydrogen atom, [H]    76.5
S-H   O=CC=CC(O)[S] + hydrogen atom, [H]    88.4
C-H   O=[C]C=CC(O)S + hydrogen atom, [H]    90.5
C-C   [CH]=CC=O + O[CH]S                    96.2
C-C   formyl radical, [CH]=O + [CH]=CC(O)S  98.2
O-H   [O]C(S)C=CC=O + hydrogen atom, [H]    104.8
C-H   O=CC=[C]C(O)S + hydrogen atom, [H]    109.7
C-H   O=C[C]=CC(O)S + hydrogen atom, [H]    110.9

### NC1CN(CO)CCO1

bond  radicals formed                            bond dissociation enthalpy (kcal/mol)
C-N   NC1C[N]CCO1 + [CH2]O                       82.3
C-O   [CH2]N1CCOC(N)C1 + hydroxyl radical, [OH]  90.7
C-N   amino radical, [NH2] + OCN1C[CH]OCC1       91.1
C-H   NC1CN(CO)[CH]CO1 + hydrogen atom, [H]      93.5
C-H   NC1CN([CH]O)CCO1 + hydrogen atom, [H]      94.0
C-H   NC1[CH]N(CO)CCO1 + hydrogen atom, [H]      94.2
C-H   N[C]1CN(CO)CCO1 + hydrogen atom, [H]       95.5
C-H   NC1CN(CO)C[CH]O1 + hydrogen atom, [H]      96.9
N-H   [NH]C1CN(CO)CCO1 + hydrogen atom, [H]      102.9
O-H   NC1CN(C[O])CCO1 + hydrogen atom, [H]       106.0

### OCN1C=CC=CC1

bond  radicals formed                           bond dissociation enthalpy (kcal/mol)
C-N   [CH2]O + C1=CC[N]C=C1                     62.9
C-H   OCN1[CH]C=CC=C1 + hydrogen atom, [H]      68.9
C-O   hydroxyl radical, [OH] + [CH2]N1C=CC=CC1  88.2
C-H   O[CH]N1C=CC=CC1 + hydrogen atom, [H]      92.9
O-H   [O]CN1C=CC=CC1 + hydrogen atom, [H]       106.0
C-H   OCN1[C]=CC=CC1 + hydrogen atom, [H]       108.2
C-H   OCN1C=C[C]=CC1 + hydrogen atom, [H]       111.3
C-H   OCN1C=CC=[C]C1 + hydrogen atom, [H]       112.1
C-H   OCN1C=[C]C=CC1 + hydrogen atom, [H]       115.6

### O=CC(O)CO

bond  radicals formed                        bond dissociation enthalpy (kcal/mol)
C-C   O=C[CH]O + [CH2]O                      69.3
C-H   O=C[C](O)CO + hydrogen atom, [H]       80.5
C-C   formyl radical, [CH]=O + O[CH]CO       80.7
C-O   O=C[CH]CO + hydroxyl radical, [OH]     89.1
C-H   O=[C]C(O)CO + hydrogen atom, [H]       92.1
C-H   O=CC(O)[CH]O + hydrogen atom, [H]      94.9
C-O   [CH2]C(O)C=O + hydroxyl radical, [OH]  96.3
O-H   [O]CC(O)C=O + hydrogen atom, [H]       107.5
O-H   [O]C(C=O)CO + hydrogen atom, [H]       109.0

### CCCC(=S)CCl

bond  radicals formed                         bond dissociation enthalpy (kcal/mol)
C-Cl  [CH2]C(=S)CCC + chlorine atom, [Cl]     64.5
C-C   ethyl radical, [CH2]C + [CH2]C(=S)CCl   70.2
C-H   CCCC(=S)[CH]Cl + hydrogen atom, [H]     78.3
C-H   CC[CH]C(=S)CCl + hydrogen atom, [H]     81.0
C-C   CCC[C]=S + [CH2]Cl                      81.1
C-C   [CH2]CC + S=[C]CCl                      86.1
C-C   methyl radical, [CH3] + [CH2]CC(=S)CCl  89.9
C-H   C[CH]CC(=S)CCl + hydrogen atom, [H]     98.1
C-H   [CH2]CCC(=S)CCl + hydrogen atom, [H]    101.2

### O=COc1ccccc1

bond  radicals formed                                        bond dissociation enthalpy (kcal/mol)
C-O   formyl radical, [CH]=O + phenoxy radical, [O]c1ccccc1  75.9
C-O   [O]C=O + phenyl radical, [c]1ccccc1                    102.5
C-H   O=COc1c[c]ccc1 + hydrogen atom, [H]                    113.0
C-H   O=COc1cc[c]cc1 + hydrogen atom, [H]                    113.4
C-H   O=COc1[c]cccc1 + hydrogen atom, [H]                    114.8

### CC(C)CSCC=O

bond  radicals formed                         bond dissociation enthalpy (kcal/mol)
C-S   CC(C)C[S] + [CH2]C=O                    67.0
C-S   [CH2]C(C)C + O=CC[S]                    75.8
C-C   [CH2]SCC(C)C + formyl radical, [CH]=O   76.3
C-C   isopropyl radical, C[CH]C + [CH2]SCC=O  82.0
C-H   CC(C)CS[CH]C=O + hydrogen atom, [H]     83.5
C-C   methyl radical, [CH3] + C[CH]CSCC=O     87.0
C-H   CC(C)CSC[C]=O + hydrogen atom, [H]      90.3
C-H   CC(C)[CH]SCC=O + hydrogen atom, [H]     94.3
C-H   C[C](C)CSCC=O + hydrogen atom, [H]      95.3
C-H   [CH2]C(C)CSCC=O + hydrogen atom, [H]    101.7

### COc1cncn1C#N

bond  radicals formed                        bond dissociation enthalpy (kcal/mol)
C-O   methyl radical, [CH3] + N#Cn1cncc1[O]  50.8
C-N   COC1=CN=C[N]1 + [C]#N                  86.0
C-H   [CH2]Oc1cncn1C#N + hydrogen atom, [H]  99.8
C-O   methoxy radical, C[O] + N#Cn1[c]cnc1   108.7
C-H   COc1cn[c]n1C#N + hydrogen atom, [H]    117.8
C-H   COc1[c]ncn1C#N + hydrogen atom, [H]    118.9